Computed heats of reaction (gas phase, 298.15 K, machine-learned potential, ±3 kJ/mol)

{"reaction": "C=CCOCC=C[Si](C)(C)C + O ⇌ C=CCOCCC(O)[Si](C)(C)C", "type": "addition of water to the C=C bond", "heat_of_reaction_kj_per_mol": -31}
{"reaction": "C=Cc1ccnc(OC)n1 + C=CC=C ⇌ COc1nccc(C2CC=CCC2)n1", "type": "Diels-Alder reaction with 1,3-butadiene", "heat_of_reaction_kj_per_mol": -160}
{"reaction": "N#Cc1ccc(C(O)CCN)cc1 + O ⇌ NCCC(O)c1ccc(C(N)=O)cc1", "type": "addition of water to the C≡N bond", "heat_of_reaction_kj_per_mol": -72}
{"reaction": "CS(=O)(=O)CN=CCC#N + C ⇌ C#N + CCC=NCS(C)(=O)=O", "type": "exchange of groups with methane", "heat_of_reaction_kj_per_mol": 25}
{"reaction": "CSc1cc(Cl)no1 + ClCl ⇌ ClCSc1cc(Cl)no1 + Cl", "type": "chlorination of a saturated carbon", "heat_of_reaction_kj_per_mol": -106}
{"reaction": "CC(=O)c1cnno1 + C ⇌ CC=O + Cc1cnno1", "type": "exchange of groups with methane", "heat_of_reaction_kj_per_mol": 19}
{"reaction": "CC(=O)Oc1cc(C)cc(CO)c1 + C ⇌ CC(=O)Oc1cc(C)cc(C)c1 + CO", "type": "exchange of groups with methane", "heat_of_reaction_kj_per_mol": 20}
{"reaction": "C#Cc1ccc(C=C)nc1 + Br ⇌ C#Cc1ccc(CCBr)nc1", "type": "addition of hydrogen bromide to the C=C bond", "heat_of_reaction_kj_per_mol": -64}
{"reaction": "N#Cc1ccc(C(CO)CO)cc1 + ClCl ⇌ N#Cc1ccc(C(CO)CO)cc1Cl + Cl", "type": "chlorination of the aromatic ring", "heat_of_reaction_kj_per_mol": -113}
{"reaction": "COc1ccc(-c2ccc(CCO)s2)cc1 + O[N+](=O)[O-] ⇌ COc1ccc(-c2cc([N+](=O)[O-])c(CCO)s2)cc1 + O", "type": "nitration of the aromatic ring with nitric acid", "heat_of_reaction_kj_per_mol": -123}
{"reaction": "N#CCNC(=O)C[N+](=O)[O-] + O ⇌ NC(=O)CNC(=O)C[N+](=O)[O-]", "type": "addition of water to the C≡N bond", "heat_of_reaction_kj_per_mol": -96}